Electron affinities of radicals, calculated (isolated molecules, 298.15 K, from a machine-learned potential, ±2 kJ/mol)

| radical | anion | electron affinity (kJ/mol) |
| --- | --- | --- |
| C=CN(C)[CH]S(C)(=O)=O | C=CN(C)[CH-]S(C)(=O)=O | 178 |
| [CH2]S(=O)(=O)CN(C)C=C | C=CN(C)CS([CH2-])(=O)=O | 234 |